Computed tautomeric equilibria (isolated molecules, 298.15 K, machine-learned potential, ±0.9 kcal/mol):

tautomer A: tautomer B | ΔH (A to B) (kcal/mol) | ΔG (A to B) (kcal/mol)
- COc1c(F)nnc([N+](=O)[O-])c1OC(CO)=C(O)O: COc1c(F)nnc([N+](=O)[O-])c1OC(CO)C(=O)O | -23.9 | -23.6
- COc1c(F)nnc([N+](=O)[O-])c1OC1C(=C(O)O)CSCCC1Cl: COc1c(F)nnc([N+](=O)[O-])c1OC1C(Cl)CCSCC1C(=O)O | -21.3 | -20.6
- COc1c(N)c(C#CC(=N)O)cc(N)c1F: COc1c(N)c(C#CC(N)=O)cc(N)c1F | -11.3 | -12.1
- COc1c(N=C(O)c2ncno2)cccc1C(=O)O: COc1c(NC(=O)c2ncno2)cccc1C(=O)O | -13.1 | -13.6
- COC1C(=O)CC(CCO)=CC1=NC(O)=C1CC2CCC2C1: COc1c(O)cc(CCO)cc1NC(=O)C1CC2CCC2C1 | -44.9 | -44.5
- COC1C(=O)C=C(CCO)C=C1NC(=O)C1CC2CCC2C1: COc1c(O)cc(CCO)cc1NC(=O)C1CC2CCC2C1 | -20.4 | -20.9
- COC1=C(O)C=C(CCO)CC1=NC(=O)C1CC2CCC2C1: COc1c(O)cc(CCO)cc1NC(=O)C1CC2CCC2C1 | -29.3 | -28.6
- COC1C(=O)C=C(CCO)CC1=NC(=O)C1CC2CCC2C1: COc1c(O)cc(CCO)cc1NC(=O)C1CC2CCC2C1 | -29.5 | -29.1
- COC1=C(Nc2cnco2)NC(=C(C)C)C=C1OC(F)(F)F: COc1c(OC(F)(F)F)cc(C(C)C)nc1Nc1cnco1 | -29.8 | -28.5
- COc1c(OC(F)(F)F)cc(C(C)C)[nH]c1=Nc1cnco1: COc1c(OC(F)(F)F)cc(C(C)C)nc1Nc1cnco1 | -9.2 | -9.4
- COC1C(OC(F)(F)F)=CC(=C(C)C)N=C1Nc1cnco1: COc1c(OC(F)(F)F)cc(C(C)C)nc1Nc1cnco1 | -19.7 | -19.4
- COC1C(OC(F)(F)F)=CC(=C(C)C)NC1=Nc1cnco1: COc1c(OC(F)(F)F)cc(C(C)C)nc1Nc1cnco1 | -20.2 | -19.7